Electron affinities of radicals (computed, isolated molecules, 298.15 K, machine-learned potential, ±0.5 kcal/mol)

radical: anion | electron affinity (kcal/mol)
[CH2]S(=O)(=O)N1CCN([N+](=O)[O-])CC1: [CH2-]S(=O)(=O)N1CCN([N+](=O)[O-])CC1 | 61.9
C[CH]C(=O)OCC(=O)OC: C[CH-]C(=O)OCC(=O)OC | 40.2
CCC(=O)O[CH]C(=O)OC: CCC(=O)O[CH-]C(=O)OC | 42.1